**Conformers, calculated (gas phase, atoms numbered as in the SMILES, hydrogens last, ±0.4 kJ/mol)**

OB(O)C[SiH2]c1ccc(F)cc1:

conformer: shape | ΔE (kJ/mol)
1: H13-O1-B2-O3 -176°; O1-B2-O3-H14 0°; O1-B2-C4-Si5 -66°; B2-C4-Si5-C6 65°; C4-Si5-C6-C7 85° | 0.0
2: H13-O1-B2-O3 0°; O1-B2-O3-H14 179°; O1-B2-C4-Si5 -95°; B2-C4-Si5-C6 173°; C4-Si5-C6-C7 -89° | 5.0
3: H13-O1-B2-O3 -179°; O1-B2-O3-H14 -176°; O1-B2-C4-Si5 108°; B2-C4-Si5-C6 65°; C4-Si5-C6-C7 -88° | 9.4
4: H13-O1-B2-O3 1°; O1-B2-O3-H14 2°; O1-B2-C4-Si5 -70°; B2-C4-Si5-C6 -42°; C4-Si5-C6-C7 -84° | 13.8
5: H13-O1-B2-O3 -2°; O1-B2-O3-H14 -1°; O1-B2-C4-Si5 -97°; B2-C4-Si5-C6 -90°; C4-Si5-C6-C7 37° | 14.3

OB(O)C[SiH3]:

1: H6-O1-B2-O3 -179°; O1-B2-O3-H7 0°; O1-B2-C4-Si5 -79° | 0.0
2: H6-O1-B2-O3 -179°; O1-B2-O3-H7 -180°; O1-B2-C4-Si5 -85° | 9.5
3: H6-O1-B2-O3 0°; O1-B2-O3-H7 -1°; O1-B2-C4-Si5 86° | 10.5

OB(O)[SiH2]CC(F)(F)F:

1: H10-O1-B2-O3 -178°; O1-B2-O3-H11 -180°; O1-B2-Si4-C5 -148°; B2-Si4-C5-C6 -69°; Si4-C5-C6-F7 61° | 0.0
2: H10-O1-B2-O3 -1°; O1-B2-O3-H11 2°; O1-B2-Si4-C5 -129°; B2-Si4-C5-C6 62°; Si4-C5-C6-F7 -177° | 6.4
3: H10-O1-B2-O3 -1°; O1-B2-O3-H11 0°; O1-B2-Si4-C5 178°; B2-Si4-C5-C6 -179°; Si4-C5-C6-F7 -59° | 7.2
4: H10-O1-B2-O3 178°; O1-B2-O3-H11 180°; O1-B2-Si4-C5 150°; B2-Si4-C5-C6 180°; Si4-C5-C6-F7 180° | 9.1

OB(O)[SiH2]CCCl:

1: H8-O1-B2-O3 2°; O1-B2-O3-H9 -177°; O1-B2-Si4-C5 58°; B2-Si4-C5-C6 80°; Si4-C5-C6-Cl7 -55° | 0.0
2: H8-O1-B2-O3 0°; O1-B2-O3-H9 1°; O1-B2-Si4-C5 13°; B2-Si4-C5-C6 -62°; Si4-C5-C6-Cl7 -179° | 12.0
3: H8-O1-B2-O3 179°; O1-B2-O3-H9 -178°; O1-B2-Si4-C5 -85°; B2-Si4-C5-C6 -60°; Si4-C5-C6-Cl7 -180° | 12.8
4: H8-O1-B2-O3 -1°; O1-B2-O3-H9 3°; O1-B2-Si4-C5 -135°; B2-Si4-C5-C6 78°; Si4-C5-C6-Cl7 -58° | 13.6